Calculated effects of one substituent (gas phase, 298.15 K, ±2 kJ/mol):

Bond dissociation enthalpy

substituent: molecule | product | bond dissociation enthalpy (kJ/mol)
carbamoyl: CC(C)C1CCN(C(N)=O)C(=O)C1 | CC(C)[C]1CCN(C(N)=O)C(=O)C1 + [H] | 400
tert-butyl: CC(C)C1CCN(C(C)(C)C)C(=O)C1 | CC(C)[C]1CCN(C(C)(C)C)C(=O)C1 + [H] | 401
methylsulfonyl: CC(C)C1CCN(S(C)(=O)=O)C(=O)C1 | CC(C)[C]1CCN(S(C)(=O)=O)C(=O)C1 + [H] | 401
formyl: CC(C)C1CCN(C=O)C(=O)C1 | CC(C)[C]1CCN(C=O)C(=O)C1 + [H] | 403
phenyl: CC(C)C1CCN(c2ccccc2)C(=O)C1 | CC(C)[C]1CCN(c2ccccc2)C(=O)C1 + [H] | 403
ethynyl: C#CN1CCC(C(C)C)CC1=O | C#CN1CC[C](C(C)C)CC1=O + [H] | 404
methylthio: CSN1CCC(C(C)C)CC1=O | CSN1CC[C](C(C)C)CC1=O + [H] | 404
cyano: CC(C)C1CCN(C#N)C(=O)C1 | CC(C)[C]1CCN(C#N)C(=O)C1 + [H] | 405
ethyl: CCN1CCC(C(C)C)CC1=O | CCN1CC[C](C(C)C)CC1=O + [H] | 406
cyclopropyl: CC(C)C1CCN(C2CC2)C(=O)C1 | CC(C)[C]1CCN(C2CC2)C(=O)C1 + [H] | 406
amino: CC(C)C1CCN(N)C(=O)C1 | CC(C)[C]1CCN(N)C(=O)C1 + [H] | 407
mercapto: CC(C)C1CCN(S)C(=O)C1 | CC(C)[C]1CCN(S)C(=O)C1 + [H] | 407
hydroxy: CC(C)C1CCN(O)C(=O)C1 | CC(C)[C]1CCN(O)C(=O)C1 + [H] | 407
dimethylamino: CC(C)C1CCN(N(C)C)C(=O)C1 | CC(C)[C]1CCN(N(C)C)C(=O)C1 + [H] | 407
acetamido: CC(=O)NN1CCC(C(C)C)CC1=O | CC(=O)NN1CC[C](C(C)C)CC1=O + [H] | 407
bromo: CC(C)C1CCN(Br)C(=O)C1 | CC(C)[C]1CCN(Br)C(=O)C1 + [H] | 407
fluoro: CC(C)C1CCN(F)C(=O)C1 | CC(C)[C]1CCN(F)C(=O)C1 + [H] | 407
acetoxy: CC(=O)ON1CCC(C(C)C)CC1=O | CC(=O)ON1CC[C](C(C)C)CC1=O + [H] | 408
vinyl: C=CN1CCC(C(C)C)CC1=O | C=CN1CC[C](C(C)C)CC1=O + [H] | 408
nitro: CC(C)C1CCN([N+](=O)[O-])C(=O)C1 | CC(C)[C]1CCN([N+](=O)[O-])C(=O)C1 + [H] | 410

Loss of hydrogen from the alcohol

substituent: molecule | product | reaction enthalpy (kJ/mol)
tert-butyl: CC(C)(C)C(CO)CCN | CC(C)(C)C(C=O)CCN + [H][H] | 57
silyl: NCCC([SiH3])CO | NCCC([SiH3])C=O + [H][H] | 63
4-fluorophenyl: NCCC(CO)c1ccc(F)cc1 | NCCC(C=O)c1ccc(F)cc1 + [H][H] | 70
H: NCCCCO | NCCCC=O + [H][H] | 78
carboxymethyl: NCCC(CO)CC(=O)O | NCCC(C=O)CC(=O)O + [H][H] | 79
4-(trifluoromethyl)phenyl: NCCC(CO)c1ccc(C(F)(F)F)cc1 | NCCC(C=O)c1ccc(C(F)(F)F)cc1 + [H][H] | 79
fluoro: NCCC(F)CO | NCCC(F)C=O + [H][H] | 82
2-oxopropyl: CC(=O)CC(CO)CCN | CC(=O)CC(C=O)CCN + [H][H] | 83
phenoxy: NCCC(CO)Oc1ccccc1 | NCCC(C=O)Oc1ccccc1 + [H][H] | 83
acetamido: CC(=O)NC(CO)CCN | CC(=O)NC(C=O)CCN + [H][H] | 83
trifluoromethoxy: NCCC(CO)OC(F)(F)F | NCCC(C=O)OC(F)(F)F + [H][H] | 86

Proton affinity

substituent: molecule | product | proton affinity (kJ/mol)
4-pyridyl: Nc1ccc(CC(=O)Cc2ccncc2)cc1 | Nc1ccc(CC(=[OH+])Cc2ccncc2)cc1 | 864
methylsulfonyl: CS(=O)(=O)CC(=O)Cc1ccc(N)cc1 | CS(=O)(=O)CC(=[OH+])Cc1ccc(N)cc1 | 869
H: CC(=O)Cc1ccc(N)cc1 | CC(=[OH+])Cc1ccc(N)cc1 | 876
4-fluorophenyl: Nc1ccc(CC(=O)Cc2ccc(F)cc2)cc1 | Nc1ccc(CC(=[OH+])Cc2ccc(F)cc2)cc1 | 878
2-thienyl: Nc1ccc(CC(=O)Cc2cccs2)cc1 | Nc1ccc(CC(=[OH+])Cc2cccs2)cc1 | 886
phenyl: Nc1ccc(CC(=O)Cc2ccccc2)cc1 | Nc1ccc(CC(=[OH+])Cc2ccccc2)cc1 | 888